Bond lengths and angles, computed (isolated molecules, atoms numbered as in the SMILES, hydrogens last)

**O=S(=O)(c1cnccn1)[C@H]1CCN[C@H]2OCCCO[C@@H]2O1**

| bond | length (Å) |
| --- | --- |
| O1=S2 | 1.439 |
| S2=O3 | 1.431 |
| S2-C4 | 1.781 |
| C4:C5 | 1.388 |
| C5:N6 | 1.335 |
| N6:C7 | 1.332 |
| C7:C8 | 1.394 |
| C8:N9 | 1.330 |
| S2-C10 | 1.810 |
| C10-C11 | 1.523 |
| C11-C12 | 1.538 |
| C12-N13 | 1.455 |
| N13-C14 | 1.453 |
| C14-O15 | 1.400 |
| O15-C16 | 1.421 |
| C16-C17 | 1.520 |
| C17-C18 | 1.517 |
| C18-O19 | 1.423 |
| O19-C20 | 1.389 |
| C20-O21 | 1.418 |
| N9:C4 | 1.328 |
| O21-C10 | 1.399 |
| C20-C14 | 1.538 |

| angle | value (degrees) |
| --- | --- |
| O1-S2-O3 | 120.2 |
| O1-S2-C4 | 106.5 |
| O1-S2-C10 | 109.3 |
| O3-S2-C4 | 110.1 |
| O3-S2-C10 | 108.2 |
| C4-S2-C10 | 100.9 |
| S2-C4-C5 | 120.6 |
| S2-C4-N9 | 115.7 |
| C5-C4-N9 | 123.7 |
| C4-C5-N6 | 120.7 |
| C5-N6-C7 | 116.1 |
| N6-C7-C8 | 122.5 |
| C7-C8-N9 | 121.6 |
| C8-N9-C4 | 115.3 |

**O=S(=O)(c1cnccn1)[C@H]1CCN[C@@H]2OCCCO[C@@H]2O1**

| bond | length (Å) |
| --- | --- |
| O1=S2 | 1.432 |
| S2=O3 | 1.431 |
| S2-C4 | 1.781 |
| C4:C5 | 1.389 |
| C5:N6 | 1.335 |
| N6:C7 | 1.332 |
| C7:C8 | 1.393 |
| C8:N9 | 1.331 |
| S2-C10 | 1.797 |
| C10-C11 | 1.515 |
| C11-C12 | 1.530 |
| C12-N13 | 1.455 |
| N13-C14 | 1.441 |
| C14-O15 | 1.419 |
| O15-C16 | 1.422 |
| C16-C17 | 1.525 |
| C17-C18 | 1.532 |
| C18-O19 | 1.424 |
| O19-C20 | 1.398 |
| C20-O21 | 1.408 |
| N9:C4 | 1.328 |
| O21-C10 | 1.408 |
| C20-C14 | 1.530 |

| angle | value (degrees) |
| --- | --- |
| O1-S2-O3 | 120.6 |
| O1-S2-C4 | 106.9 |
| O1-S2-C10 | 110.1 |
| O3-S2-C4 | 109.0 |
| O3-S2-C10 | 106.9 |
| C4-S2-C10 | 101.7 |
| S2-C4-C5 | 120.3 |
| S2-C4-N9 | 116.0 |
| C5-C4-N9 | 123.6 |
| C4-C5-N6 | 120.8 |
| C5-N6-C7 | 116.1 |
| N6-C7-C8 | 122.5 |
| C7-C8-N9 | 121.7 |
| C8-N9-C4 | 115.3 |

**C=CO[C@H](/C=C\c1cccs1)c1ccc(Cl)cc1**

| bond | length (Å) |
| --- | --- |
| C1=C2 | 1.333 |
| C2-O3 | 1.359 |
| O3-C4 | 1.426 |
| C4-C5 | 1.498 |
| C5=C6 | 1.340 |
| C6-C7 | 1.458 |
| C7:C8 | 1.377 |
| C8:C9 | 1.419 |
| C9:C10 | 1.366 |
| C10:S11 | 1.708 |
| C4-C12 | 1.516 |
| C12:C13 | 1.395 |
| C13:C14 | 1.389 |
| C14:C15 | 1.389 |
| C15-Cl16 | 1.732 |
| C15:C17 | 1.387 |
| C17:C18 | 1.391 |
| S11:C7 | 1.726 |
| C18:C12 | 1.393 |

| angle | value (degrees) |
| --- | --- |
| C1-C2-O3 | 128.5 |
| C2-O3-C4 | 116.5 |
| O3-C4-C5 | 109.4 |
| O3-C4-C12 | 107.2 |
| C5-C4-C12 | 113.3 |
| C4-C5-C6 | 126.6 |
| C5-C6-C7 | 126.6 |
| C6-C7-C8 | 131.0 |
| C6-C7-S11 | 118.7 |
| C8-C7-S11 | 110.3 |
| C7-C8-C9 | 113.0 |
| C8-C9-C10 | 112.5 |
| C9-C10-S11 | 111.6 |
| C10-S11-C7 | 92.5 |